Calculated heats of reaction (gas phase, 298.15 K, from a machine-learned potential, ±0.04 eV)

reaction	ΔH (eV)
CC(=O)Oc1cc2ccc(C(C)C)cc2o1 + ClCl (chlorine) -> CC(=O)Oc1cc2c(Cl)cc(C(C)C)cc2o1 + Cl (hydrogen chloride)	-1.289
CC(=O)Oc1cc2ccc(C(F)(F)F)cc2o1 + O (water) -> CC(=O)O (acetic acid) + Oc1cc2ccc(C(F)(F)F)cc2o1	-0.151
CC(=O)Oc1cc2ccc(C(N)=O)cc2o1 + C (methane) -> CC (ethane) + NC(=O)c1ccc2cc(OC=O)oc2c1	0.468
CC(=O)Oc1cc2ccc(CN)cc2o1 + O[N+](=O)[O-] (nitric acid) -> CC(=O)Oc1cc2ccc(CN)c([N+](=O)[O-])c2o1 + O (water)	-1.089
CC(=O)Oc1cc2ccc(Cl)cc2o1 + ClCl (chlorine) -> CC(=O)Oc1cc2cc(Cl)c(Cl)cc2o1 + Cl (hydrogen chloride)	-1.152
CC(=O)Oc1cc2ccc(N(C)C)cc2o1 + C (methane) -> CC (ethane) + CN(C)c1ccc2cc(OC=O)oc2c1	0.451